Geometry and vibrations (calculated, isolated molecules, Å, at the energy minimum)

O/N=C/[C@@H]1CC[C@H]2S[C@@H]2[C@H]1/N=C/c1ccccc1[C@@H](O)Br, C15H17BrN2O2S

Vibrational wavenumbers, cm⁻¹: 17, 37, 42, 57, 72, 82, 94, 97, 134, 174, 179, 218, 233, 262, 276, 290, 300, 310, 335, 362, 379, 398, 404, 426, 463, 471, 502, 510, 547, 564, 613, 640, 668, 675, 704, 758, 765, 778, 783, 860, 877, 888, 906, 919, 923, 945, 961, 970, 978, 999, 1005, 1042, 1049, 1068, 1078, 1086, 1109, 1138, 1141, 1152, 1156, 1182, 1184, 1192, 1218, 1236, 1242, 1257, 1260, 1284, 1287, 1298, 1318, 1329, 1336, 1361, 1376, 1389, 1391, 1423, 1438, 1444, 1482, 1491, 1506, 1530, 1566, 1620, 1648, 1701, 1705, 3028, 3038, 3047, 3060, 3062, 3085, 3103, 3111, 3122, 3123, 3142, 3176, 3181, 3198, 3208, 3212, 3845
Zero-point energy: 791 kJ/mol
Entropy at 298.15 K (vibrations below 60 cm^-1 counted as 60): 610.8 J/(mol K)
Rotational constants (GHz): 0.328, 0.157, 0.140

38
O/N=C/[C@@H]1CC[C@H]2S[C@@H]2[C@H]1/N=C/c1ccccc1[C@@H](O)Br
C -2.3704 4.1151 2.0380
H 2.0720 -0.2812 -0.4409
C 2.3453 -1.6894 -2.6648
H 0.9297 -3.2116 -3.2393
H 0.9030 -4.0906 -0.8849
H -3.0230 4.8617 2.4671
H 2.4021 -3.2534 -0.5450
H -0.0306 -2.9235 1.4279
H 1.2610 1.2551 0.8706
H -1.4939 0.5137 -1.2039
Br -2.7355 -0.6784 1.2392
C 1.4617 -3.1770 -1.0953
H 1.7794 -1.2169 3.5531
C 1.8108 -3.0930 -2.6096
H -3.9118 1.1570 0.0520
H 0.2981 -1.0641 -2.8083
C -2.9110 3.0512 1.3237
N 0.0663 0.3829 -0.5525
O 1.1951 -1.8241 3.0945
H 0.8881 3.2798 1.7790
H -0.5599 5.0170 2.7635
H -3.9848 2.9774 1.2137
C 0.6538 -1.9810 -0.4882
C -0.7107 2.1634 0.9056
C -2.8455 0.9634 0.0345
C 1.1197 -0.5421 -0.9098
C -0.1846 3.2254 1.6456
H 2.5319 -3.8693 -2.8623
C 0.6137 -2.1595 0.9992
N 1.3565 -1.4524 1.7516
S 2.3238 -0.2387 -3.7526
O -2.4716 0.6714 -1.2315
C -2.1107 2.0664 0.7507
C 1.2478 -0.7426 -2.3911
H 3.1776 -1.5687 -1.9774
H -0.3787 -2.0585 -0.8436
C -0.9965 4.2033 2.2033
C 0.2818 1.2118 0.3885

O/N=C/[C@@H]1CCC[C@@H]([C@@H](O)[C@H]2CCCCC[C@]2(F)B(O)O)C1, C15H27BFNO4

Vibrational wavenumbers, cm⁻¹: 27, 29, 46, 64, 90, 94, 115, 122, 133, 146, 163, 185, 200, 217, 233, 270, 273, 288, 318, 324, 333, 353, 359, 375, 390, 411, 429, 435, 448, 461, 468, 492, 497, 513, 538, 554, 578, 634, 645, 690, 715, 770, 791, 807, 822, 854, 861, 866, 869, 900, 907, 930, 937, 955, 960, 972, 986, 988, 1006, 1031, 1038, 1046, 1059, 1064, 1067, 1084, 1099, 1108, 1120, 1128, 1139, 1152, 1174, 1181, 1206, 1215, 1228, 1245, 1252, 1276, 1285, 1296, 1301, 1305, 1308, 1317, 1330, 1338, 1360, 1367, 1372, 1380, 1383, 1386, 1389, 1391, 1396, 1406, 1416, 1424, 1431, 1439, 1443, 1451, 1482, 1489, 1490, 1493, 1497, 1501, 1508, 1511, 1518, 1703, 3005, 3011, 3017, 3018, 3020, 3026, 3030, 3031, 3034, 3043, 3044, 3046, 3058, 3064, 3068, 3069, 3076, 3079, 3085, 3088, 3097, 3100, 3124, 3826, 3843, 3844, 3848
Zero-point energy: 1121 kJ/mol
Entropy at 298.15 K (vibrations below 60 cm^-1 counted as 60): 638.3 J/(mol K)
Rotational constants (GHz): 0.512, 0.147, 0.142

49
O/N=C/[C@@H]1CCC[C@@H]([C@@H](O)[C@H]2CCCCC[C@]2(F)B(O)O)C1
H 2.3057 3.9628 0.2176
C 0.1953 -1.3011 -0.0950
H -1.3083 3.1100 0.7118
O -0.0944 -0.2364 2.0869
H -1.5584 0.8682 -0.0567
C -1.2272 -1.7904 -0.4043
H 0.5439 -2.9240 1.3153
H -0.6062 2.4104 -1.6205
C -0.3204 -3.8379 -1.7059
H 2.2683 -2.6501 -1.1923
F -2.0445 -1.6079 0.7748
H 2.6517 -3.7538 0.1098
C 0.9562 -4.3459 -1.0439
C 0.0863 1.6881 -1.1777
H 0.6368 -1.0709 -1.0704
H -0.7852 -4.6685 -2.2385
H 1.8564 -1.8016 1.1497
H -1.1415 5.8597 3.9558
H -0.0885 -3.0839 -2.4610
C 1.4337 2.3767 -0.9678
H -0.9668 -0.6383 2.0919
H 0.6768 -5.0770 -0.2794
C -0.6271 2.3612 1.1242
C 1.1028 -2.3444 0.5779
C 0.7244 3.0221 1.3678
H 1.4095 2.2833 1.8000
H 1.5829 4.6626 2.6203
H -1.0520 2.0287 2.0678
C 0.2443 0.0046 0.7281
H 0.6776 4.2958 -0.3562
C -1.3346 -3.2899 -0.6965
C 0.6592 4.1602 2.3351
O -3.2731 -0.5859 -1.4004
H -1.9742 -0.4839 -3.4239
H -1.2268 -3.8172 0.2535
H 1.5537 -4.8841 -1.7825
O -1.3952 -0.8970 -2.7787
N -0.4511 4.5659 2.8049
O -0.2491 5.6605 3.6662
C 1.3266 3.5109 0.0446
H 0.1876 0.8778 -1.8990
H -3.5731 -0.7301 -0.4993
H 1.7974 2.7637 -1.9209
H -2.3518 -3.4900 -1.0408
H 2.1791 1.6542 -0.6258
B -1.9968 -1.0199 -1.5661
C 1.8214 -3.2669 -0.4059
C -0.5315 1.1915 0.1377
H 1.3004 0.2784 0.7680

O/N=C/[C@@H]1CCC[C@@H]([C@H](O)[C@H]2CCCCC[C@]2(F)B(O)O)C1, C15H27BFNO4

Vibrational wavenumbers, cm⁻¹: 13, 36, 62, 74, 87, 93, 107, 115, 140, 144, 158, 188, 199, 220, 234, 248, 253, 270, 286, 292, 309, 349, 354, 384, 386, 412, 430, 447, 466, 468, 477, 494, 518, 527, 540, 548, 599, 609, 646, 665, 711, 756, 769, 809, 819, 832, 860, 867, 896, 911, 923, 926, 944, 956, 966, 973, 982, 1011, 1013, 1017, 1042, 1048, 1067, 1070, 1077, 1081, 1094, 1107, 1117, 1124, 1148, 1154, 1172, 1178, 1205, 1208, 1231, 1250, 1254, 1274, 1283, 1296, 1301, 1309, 1313, 1328, 1340, 1344, 1362, 1368, 1369, 1382, 1385, 1387, 1389, 1394, 1398, 1399, 1408, 1415, 1423, 1430, 1440, 1450, 1476, 1481, 1486, 1490, 1494, 1494, 1504, 1510, 1513, 1702, 2979, 2996, 3004, 3020, 3020, 3020, 3025, 3027, 3028, 3038, 3041, 3052, 3057, 3068, 3070, 3074, 3077, 3078, 3081, 3092, 3094, 3095, 3128, 3811, 3844, 3850, 3852
Zero-point energy: 1120 kJ/mol
Entropy at 298.15 K (vibrations below 60 cm^-1 counted as 60): 640.0 J/(mol K)
Rotational constants (GHz): 0.392, 0.210, 0.162

49
O/N=C/[C@@H]1CCC[C@@H]([C@H](O)[C@H]2CCCCC[C@]2(F)B(O)O)C1
H -1.1026 0.8183 -1.5408
C -0.4732 3.7638 1.2189
H -1.1639 -1.8854 -1.2810
H 0.0821 1.0876 0.3959
H 2.1568 -2.2736 -3.8451
C 1.4205 -2.5303 -1.8725
H 2.0182 -0.7639 -2.9783
C -0.3840 0.0491 -1.8341
C -1.1640 -0.6590 0.4475
H 2.2458 -2.2526 1.4958
O -0.0656 -4.0538 0.3108
H -1.6924 -0.4571 -3.4661
C -1.1581 2.8332 2.1754
H -0.2869 -0.2381 3.1013
C 0.8865 1.5591 2.9333
F 1.7949 -0.8956 -0.2010
C -0.6253 -0.2895 -3.3019
H 0.2864 -1.3855 -4.9039
H 0.1685 4.3050 -1.6204
C -1.6701 1.5516 1.5206
C 0.3146 0.2723 2.3468
H 0.8281 -3.4271 -2.0711
H 0.5965 0.5108 -1.7152
H -2.1892 -0.3943 0.1619
O -1.2156 -1.7132 1.4063
H 1.5262 2.0454 2.1903
N -0.4641 3.5517 -0.0352
H -2.3330 1.0435 2.2283
H -1.6824 -2.4549 1.0117
C 0.1561 -1.4984 -3.8269
O 1.6884 -3.0340 1.5059
H 2.4184 -2.8766 -1.5898
H -2.0152 3.3895 2.5706
H 0.0168 4.6520 1.6178
H 0.0661 -4.7243 0.9850
H 0.1836 3.4340 3.7646
C 0.8317 -1.8624 -0.6289
C -0.5506 0.5827 1.1253
O 0.2186 4.5847 -0.7040
C -0.4900 -1.1292 -0.8564
C -0.2280 2.5103 3.3512
B 0.7758 -2.9902 0.5020
H -0.4348 -2.4082 -3.6915
H -2.2637 1.8051 0.6405
H -0.8212 2.0429 4.1413
H 1.1227 -0.4022 2.0745
H 1.5175 1.3307 3.7935
H -0.3620 0.5916 -3.8913
C 1.5148 -1.7155 -3.1616

O/N=C/[C@@H]1CCC[C@H]([C@@H](O)[C@H]2CCCCC[C@]2(F)B(O)O)C1, C15H27BFNO4

Vibrational wavenumbers, cm⁻¹: 19, 26, 42, 48, 73, 98, 106, 120, 132, 150, 153, 157, 188, 216, 221, 239, 245, 274, 280, 319, 328, 335, 344, 379, 394, 406, 416, 431, 458, 460, 468, 484, 500, 517, 543, 572, 596, 607, 652, 670, 688, 724, 784, 796, 809, 859, 868, 881, 885, 888, 915, 928, 948, 953, 961, 977, 981, 988, 1013, 1045, 1047, 1059, 1063, 1074, 1087, 1094, 1100, 1105, 1114, 1133, 1150, 1167, 1180, 1184, 1211, 1216, 1231, 1242, 1261, 1272, 1283, 1289, 1293, 1304, 1307, 1310, 1330, 1344, 1361, 1364, 1369, 1376, 1378, 1382, 1385, 1390, 1392, 1403, 1409, 1416, 1420, 1432, 1436, 1441, 1483, 1487, 1493, 1495, 1496, 1502, 1506, 1520, 1531, 1703, 2984, 3000, 3016, 3019, 3022, 3030, 3035, 3037, 3041, 3049, 3050, 3051, 3067, 3070, 3071, 3074, 3075, 3079, 3084, 3095, 3098, 3100, 3101, 3798, 3846, 3848, 3852
Zero-point energy: 1120 kJ/mol
Entropy at 298.15 K (vibrations below 60 cm^-1 counted as 60): 648.3 J/(mol K)
Rotational constants (GHz): 0.478, 0.145, 0.127

49
O/N=C/[C@@H]1CCC[C@H]([C@@H](O)[C@H]2CCCCC[C@]2(F)B(O)O)C1
N 1.6778 -0.9807 -5.0004
C 0.2696 0.3671 -1.1721
C -1.8394 0.9878 0.9620
H -0.2429 1.6124 3.0960
H -0.0012 0.1023 1.6444
O 0.4682 -1.8195 -0.0966
H 1.4711 -1.0205 -2.3064
H -3.1144 -0.6419 2.9305
H 2.0571 -2.1971 -6.3599
H -0.1156 -0.7502 -2.9819
O 0.7644 -2.2817 2.7318
C 1.3128 0.8068 -3.4218
H 2.8863 2.2966 -3.3988
C 2.0435 2.1390 -1.4147
H -3.2344 1.3809 2.5906
C -1.4549 -1.3984 1.8433
H -1.2442 -1.1020 -0.8402
C -2.1207 -1.0239 3.1668
C -1.2608 1.4118 3.4362
O -0.7244 -3.8665 1.8267
H 1.2606 -3.0829 2.9152
C -0.3939 -0.6942 -0.2911
H -2.7357 0.6718 0.4235
F -2.5014 -1.9615 1.0441
C 1.4304 1.0906 -0.4909
H -0.3593 -0.4010 4.2345
H 1.0993 1.5670 0.4340
C -0.8867 -0.2055 1.0786
C -2.2300 1.6774 2.2881
B -0.3992 -2.5699 2.0670
C 1.7560 0.2624 -4.7422
H 3.2804 0.8009 -2.5633
C 0.7231 -0.2492 -2.4955
H 0.5425 1.5611 -3.6306
O 2.1714 -1.2473 -6.2893
H 2.8907 2.6222 -0.9263
H -1.8740 0.0354 4.9834
H 2.2065 0.3660 -0.2178
H -1.5539 -3.9233 1.3465
C -1.3573 -0.0151 4.0241
H -0.4974 1.1131 -1.4065
C 2.4807 1.5268 -2.7390
H -2.2805 -1.9345 3.7488
H -1.4519 2.1329 4.2315
H 2.1690 0.9455 -5.4835
H 1.3011 2.9194 -1.6083
H -1.3537 1.7345 0.3338
H 1.2457 -1.5178 0.3836
H -2.2808 2.7527 2.1126

O/N=C/[C@@H]1CCC[C@@H](/C=N/O)[C@@H](OCc2ccccc2)O1, C15H20N2O4

Vibrational wavenumbers, cm⁻¹: 14, 28, 31, 42, 50, 72, 86, 116, 142, 155, 170, 198, 201, 241, 269, 283, 291, 327, 354, 374, 390, 403, 410, 412, 418, 449, 473, 486, 509, 596, 622, 627, 643, 704, 714, 739, 761, 770, 829, 858, 865, 894, 911, 931, 942, 945, 963, 966, 974, 993, 1005, 1010, 1018, 1035, 1049, 1061, 1063, 1079, 1100, 1107, 1113, 1157, 1170, 1173, 1196, 1198, 1226, 1240, 1249, 1266, 1283, 1288, 1289, 1309, 1335, 1336, 1357, 1362, 1377, 1380, 1393, 1396, 1408, 1415, 1429, 1440, 1452, 1488, 1489, 1501, 1503, 1506, 1533, 1635, 1655, 1707, 1709, 3008, 3031, 3034, 3042, 3053, 3055, 3070, 3088, 3101, 3103, 3106, 3112, 3126, 3173, 3175, 3187, 3197, 3207, 3843, 3845
Zero-point energy: 895 kJ/mol
Entropy at 298.15 K (vibrations below 60 cm^-1 counted as 60): 612.8 J/(mol K)
Rotational constants (GHz): 0.323, 0.247, 0.154

41
O/N=C/[C@@H]1CCC[C@@H](/C=N/O)[C@@H](OCc2ccccc2)O1
H -2.6933 -1.1418 0.2244
N -2.7308 0.8128 2.4116
N 0.7220 -3.0104 -2.4859
O -0.2576 0.0210 -1.5464
O -0.0092 -0.5803 0.6977
H 0.2682 1.2824 -0.1134
C -1.8165 1.2111 1.6241
C -1.8224 0.8367 0.1729
H -2.0056 1.7562 -0.3951
C -3.1267 -0.2463 -1.7197
H -4.1498 -0.5647 -1.9222
C 2.7640 1.8756 2.8483
H 2.5788 2.2932 3.8279
O -2.5004 1.2995 3.7117
H -0.8120 -1.8764 -0.9481
H 1.4998 -1.7504 1.2983
C 3.2310 0.8016 0.3291
C 2.2303 0.2621 1.1307
C -2.1780 -1.1873 -2.4678
H 4.7790 2.2791 0.1537
C 3.7703 2.4055 2.0433
H 1.2139 0.3978 3.0155
C -2.9139 -0.1633 -0.2066
C 2.0003 0.8086 2.3951
C -0.3983 0.4187 -0.1980
O 1.5881 -3.4468 -3.4984
H -3.2421 0.9369 4.2003
H 4.3668 3.2343 2.3976
H 1.6742 -1.1743 -0.3645
C -0.7871 -1.2734 -1.8542
H -2.5807 -2.2025 -2.4774
H 0.4145 -1.4058 -3.7402
H -3.8357 0.1705 0.2669
C 0.1828 -1.9023 -2.8006
C 4.0040 1.8672 0.7844
H -1.0067 1.8342 2.0017
H -2.0983 -0.8695 -3.5097
H 3.4017 0.3895 -0.6572
C 1.3857 -0.8852 0.6478
H 1.9228 -4.2732 -3.1437
H -3.0334 0.7593 -2.1337

O/N=C/[C@@H]1CCC[C@@H](CCc2ccnc3c(B(O)O)ccnc23)C1, C17H22BN3O3

Vibrational wavenumbers, cm⁻¹: 10, 13, 34, 44, 72, 84, 98, 120, 131, 159, 179, 185, 186, 224, 249, 271, 298, 300, 322, 343, 369, 371, 402, 417, 436, 464, 479, 487, 492, 500, 518, 533, 548, 559, 574, 622, 635, 660, 717, 726, 778, 815, 829, 841, 852, 857, 864, 865, 881, 890, 893, 895, 927, 949, 964, 974, 986, 990, 999, 1010, 1023, 1028, 1062, 1071, 1081, 1094, 1116, 1121, 1127, 1143, 1165, 1183, 1203, 1214, 1230, 1243, 1257, 1268, 1271, 1284, 1301, 1309, 1324, 1338, 1349, 1360, 1368, 1375, 1382, 1385, 1391, 1394, 1404, 1408, 1418, 1439, 1442, 1458, 1479, 1486, 1488, 1493, 1495, 1505, 1507, 1549, 1611, 1631, 1641, 1702, 2999, 3006, 3016, 3021, 3022, 3029, 3050, 3054, 3066, 3070, 3078, 3079, 3086, 3093, 3111, 3163, 3167, 3190, 3201, 3503, 3839, 3860
Zero-point energy: 1006 kJ/mol
Entropy at 298.15 K (vibrations below 60 cm^-1 counted as 60): 631.1 J/(mol K)
Rotational constants (GHz): 0.397, 0.142, 0.127

46
O/N=C/[C@@H]1CCC[C@@H](CCc2ccnc3c(B(O)O)ccnc23)C1
H 1.1348 -4.6709 -1.6055
N -2.0086 2.2200 1.2650
N -0.8775 -0.8024 -2.4516
H -0.4732 -4.6276 -2.3099
H 1.1168 -2.9668 -3.2842
H -3.1952 0.6653 1.8446
B -1.7248 4.9646 0.2708
N 1.6749 2.3073 1.2459
H 1.0331 -1.2000 2.7498
H 2.2942 -0.0518 0.2187
H 2.1337 0.1750 2.6400
H 2.4675 -2.4375 -1.3876
H -1.3328 -0.8675 2.3957
H 0.0293 -1.1376 -0.1417
H -3.0386 3.6770 0.7392
C 0.6109 -3.0607 0.5836
H 2.8111 -1.5243 1.0239
H -2.1548 0.5405 -2.6586
H 0.9980 5.4011 0.1164
C -0.6654 -2.0168 -2.7656
H -1.3003 -3.3111 -0.3673
H -1.4049 -2.5571 -3.3567
C -0.7288 2.6709 1.1027
C 1.3546 -0.3746 2.1137
C 1.8398 3.5329 0.8033
O -1.3988 6.2094 -0.1804
C 0.2256 -4.0691 -1.6833
C 0.7792 4.4057 0.4769
H 1.7005 -0.9420 -1.9131
H -2.1849 6.7259 -0.3697
O -2.1075 -0.3651 -2.9729
O -3.0163 4.5943 0.4037
C 0.3959 1.8637 1.3963
C 1.5081 -1.9137 -1.4566
H 0.1810 -2.9201 1.5777
C 0.9538 -1.7126 -0.0467
C -1.1109 0.1283 2.0363
H 1.5351 -3.6350 0.7188
C 1.9371 -0.9067 0.7958
C 0.1903 0.5368 1.8709
H -0.5791 -4.8187 0.1698
C -0.3542 -3.8553 -0.2900
C 0.5849 -2.7365 -2.3547
C -0.5261 3.9969 0.6215
C -2.1719 0.9982 1.7209
H 2.8646 3.8675 0.6941